Heats of reaction (computed, gas phase, 298.15 K, ±0.9 kcal/mol)

reaction: type | reaction enthalpy (kcal/mol)
- COC(=O)c1cccc(C(=O)NCCO)c1 + C = COC(=O)c1cccc(C)c1 + O=CNCCO: exchange of groups with methane | 8.7
- COC(=O)c1cccc(C(=O)NCCO)c1 + ClCl = O=C(NCCO)c1cccc(C(=O)OCCl)c1 + Cl: chlorination of a saturated carbon | -26.5
- COC(=O)c1cccc(C(=O)NCCO)c1 + O = COC(=O)c1cccc(C(=O)O)c1 + NCCO: hydrolysis of the C(=O)-N bond | 5.8
- COC(=O)c1cccc(C(=O)NCCO)c1 = COC(=O)c1cccc(C(=O)NCC=O)c1 + [H][H]: loss of hydrogen from the alcohol | 18.4
- COC(=O)c1cccc(C(=O)NCCO)c1 + O[N+](=O)[O-] = COC(=O)c1ccc([N+](=O)[O-])c(C(=O)NCCO)c1 + O: nitration of the aromatic ring with nitric acid | -24.6
- COC(=O)c1cccc(C(=O)NCCO)c1 + C = CCNC(=O)c1cccc(C(=O)OC)c1 + CO: exchange of groups with methane | 7.3
- COC(=O)c1cccc(C(=O)NCCO)c1 + ClCl = COC(=O)c1cccc(C(=O)NCCO)c1Cl + Cl: chlorination of the aromatic ring | -20.3
- COC(=O)c1cccc(C(=O)NCCO)c1 = C=CNC(=O)c1cccc(C(=O)OC)c1 + O: loss of water | 7.2